# Bond lengths and angles of C[Si](C)(C)CO[C@H]1CC[C@H]2CC[C@H](C(=O)O)C[C@H]2[C@@H]1C(F)F, computed (gas phase, atoms numbered as in the SMILES, hydrogens last)

bond: length (Å)
- C1-Si2: 1.865
- Si2-C3: 1.864
- Si2-C4: 1.868
- Si2-C5: 1.888
- C5-O6: 1.425
- O6-C7: 1.422
- C7-C8: 1.520
- C8-C9: 1.524
- C9-C10: 1.526
- C10-C11: 1.529
- C11-C12: 1.525
- C12-C13: 1.536
- C13-C14: 1.505
- C14=O15: 1.203
- C14-O16: 1.352
- C13-C17: 1.524
- C17-C18: 1.531
- C18-C19: 1.541
- C19-C20: 1.516
- C20-F21: 1.365
- C20-F22: 1.365
- C19-C7: 1.530
- C18-C10: 1.537
- C1-H23: 1.091
- C1-H24: 1.091
- C1-H25: 1.091
- C3-H26: 1.090
- C3-H27: 1.091
- C3-H28: 1.091
- C4-H29: 1.091
- C4-H30: 1.091
- C4-H31: 1.091
- C5-H32: 1.099
- C5-H33: 1.097
- C7-H34: 1.100
- C8-H35: 1.092
- C8-H36: 1.090
- C9-H37: 1.094
- C9-H38: 1.092
- C10-H39: 1.095
- C11-H40: 1.092
- C11-H41: 1.093
- C12-H42: 1.094
- C12-H43: 1.090
- C13-H44: 1.092
- O16-H45: 0.966
- C17-H46: 1.092
- C17-H47: 1.087
- C18-H48: 1.094
- C19-H49: 1.093
- C20-H50: 1.086

angle: value (degrees)
- C1-Si2-C3: 110.3
- C1-Si2-C4: 111.1
- C1-Si2-C5: 108.7
- C3-Si2-C4: 110.8
- C3-Si2-C5: 108.4
- C4-Si2-C5: 107.4
- Si2-C5-O6: 108.0
- C5-O6-C7: 114.3
- O6-C7-C8: 111.1
- O6-C7-C19: 107.1
- C8-C7-C19: 111.1
- C7-C8-C9: 111.4
- C8-C9-C10: 112.1
- C9-C10-C11: 112.9